**Acidities, computed (gas phase, 298.15 K, ±0.02 eV)**

CC#CCCCN:

ion formed	atom	deprotonation enthalpy (eV)
CC#CCCC[NH-]	N	17.056

CC#CCCN:

ion formed	atom	deprotonation enthalpy (eV)
CC#CCC[NH-]	N	17.084

CC#CCCS(C)=O:

ion formed	atom	deprotonation enthalpy (eV)
[CH2-]S(=O)CCC#CC	C	16.196
CC#CC[CH-]S(C)=O	C	16.280

CC(=O)CCBr:

ion formed	atom	deprotonation enthalpy (eV)
[CH2-]C(=O)CCBr	C	15.580

CC(=O)CCC=O:

ion formed	atom	deprotonation enthalpy (eV)
CC(=O)C[CH-]C=O	C	15.368
CC(=O)[CH-]CC=O	C	15.483
[CH2-]C(=O)CCC=O	C	15.686

CC(=O)CCCBr:

ion formed	atom	deprotonation enthalpy (eV)
CC(=O)[CH-]CCBr	C	15.490
[CH2-]C(=O)CCCBr	C	15.677

CC(=O)CCCC#N:

ion formed	atom	deprotonation enthalpy (eV)
CC(=O)[CH-]CCC#N	C	15.458
[CH2-]C(=O)CCCC#N	C	15.552
CC(=O)CC[CH-]C#N	C	16.059

CC(=O)CCCC(N)=O:

ion formed	atom	deprotonation enthalpy (eV)
CC(=O)[CH-]CCC(N)=O	C	15.138
[CH2-]C(=O)CCCC(N)=O	C	15.216
CC(=O)CCCC([NH-])=O	N	15.372
CC(=O)CC[CH-]C(N)=O	C	15.913

CC(=O)CCCC1CC1:

ion formed	atom	deprotonation enthalpy (eV)
CC(=O)[CH-]CCC1CC1	C	15.850
[CH2-]C(=O)CCCC1CC1	C	15.882

CC(=O)CCCCCl:

ion formed	atom	deprotonation enthalpy (eV)
CC(=O)[CH-]CCCCl	C	15.522
[CH2-]C(=O)CCCCCl	C	15.636